Geometry, calculated (gas phase, Å, at the energy minimum)

31
C10H13ClF5NO
C -0.4920 0.2281 -0.9230
H 2.6661 0.0923 -2.1241
F -1.6194 -3.6109 2.2422
C 0.2600 -0.2834 1.7062
H 1.1943 -0.6667 1.2952
H 2.2990 0.8799 0.1296
C 1.6836 0.5043 -1.9027
H 1.3692 1.1051 -2.7557
H 1.0474 -1.2975 -0.8966
H 0.2915 -1.1062 -2.4715
H 2.0780 2.3617 -0.7832
C 0.2096 1.3951 -0.1594
F 0.1896 3.7405 0.1047
C 0.1502 1.1898 1.3643
H -2.1141 -1.0136 -0.5097
H -1.6922 -1.2366 1.8326
H -1.1099 0.6628 -1.7098
Cl -1.3350 1.8484 2.1487
H 0.9601 1.7490 1.8250
C -0.4209 2.7171 -0.5494
N -1.3970 -0.4830 -0.0453
C -0.8878 -1.0913 1.1153
F -0.2341 2.9456 -1.8816
C 1.6830 1.3591 -0.6339
C 0.6426 -0.5642 -1.5944
F -2.2366 -3.3030 0.2114
O -0.2962 -2.4386 0.8905
F -0.5441 -4.5717 0.6416
C -1.1517 -3.4522 0.9962
H -1.4878 2.7670 -0.3462
H 0.2948 -0.4269 2.7830

Structure: FC(F)[C@]12CCC[C@H]1N[C@@H](OC(F)(F)F)C[C@@H]2Cl

22
C7H11F2NS
F 1.9070 1.1331 -1.4655
H 2.6011 0.9001 0.3885
C 1.6907 1.2048 -0.1263
H -1.1082 -0.9695 1.9777
H -1.4557 0.5059 2.9017
H 1.6819 -1.2164 -0.6317
S -2.1598 0.7269 0.5906
C -1.0888 0.1183 1.9562
H -0.1523 -2.4542 -1.5329
H -1.2258 -1.9726 -0.2224
C 0.7652 -1.1288 -0.0473
H -0.1832 -0.1702 -2.4482
F 1.4652 2.5164 0.1635
C 0.4925 0.3640 0.2607
C -0.8775 -0.3876 -1.6338
H -1.8788 -0.4744 -2.0495
H 0.2660 1.5863 1.8496
C -0.4220 -1.6303 -0.8753
H 0.9125 -1.6764 0.8812
H -0.7048 1.7161 -1.0277
C -0.7728 0.7227 -0.5905
N 0.2474 0.5858 1.6816

Structure: FC(F)[C@]12CCC[C@H]1SCN2

49
C17H25F2N3OS
N -0.0393 2.4783 1.6927
H 4.3401 -0.3524 0.8588
F 0.3474 0.3916 -3.2770
C 3.0534 0.0023 -0.8162
C -3.5452 1.5654 0.6565
C -1.3569 2.1640 1.5417
C 0.4744 -2.4813 -2.4665
H 0.7463 -3.5182 -2.6770
H -1.5112 -0.7362 -2.5895
C 3.3752 -0.7069 0.4934
H 2.4900 -1.0311 2.4377
C -0.7805 -2.4732 -1.5990
H -4.3043 1.8593 -0.0620
H 0.1572 -0.5139 1.7231
H 2.5363 -1.9223 -2.5550
C -1.4839 -1.1201 -1.5713
H -1.4835 -3.1980 -2.0147
C 1.7078 -1.8283 -1.8494
O -4.0504 1.9110 1.9424
C -0.8991 -0.0547 -0.6313
H 3.4862 -1.7799 0.3244
H 1.5214 1.6362 -2.2736
C 1.6637 -0.3569 -1.4047
C -3.2714 1.3624 2.9859
H -0.5505 -2.8199 -0.5878
H -1.3754 -0.1934 0.3417
H 0.8199 -1.8662 0.8254
C 0.6204 -0.0113 -0.3106
S -1.5157 1.5783 -1.2004
N -0.7866 1.7968 3.5735
H 0.2389 -2.0235 -3.4276
H 3.0808 1.0829 -0.6398
F 2.5073 0.4048 -3.4905
H -3.4110 0.4787 0.5966
H -3.6497 1.7811 3.9167
H 1.9910 -2.4219 -0.9795
H 2.3027 0.6021 1.8178
H -2.5268 -1.2531 -1.2753
N 0.3075 2.2496 2.9257
H 0.8168 1.0339 -0.0549
C 1.5046 0.5909 -2.5841
C 0.9132 -0.7892 0.9828
H -2.4012 3.3089 0.0851
C -2.2160 2.2615 0.3298
H 3.8180 -0.2187 -1.5606
C 2.2940 -0.4531 1.5328
H -3.3922 0.2727 3.0192
H -0.7163 1.5772 4.5509
C -1.8473 1.7336 2.7439

Structure: FC(F)[C@]12CCCC[C@H](S[C@H]3COCc4[nH]nnc43)[C@H]1CCCC2

49
C17H25F2N3OS
N -1.5585 -3.9252 1.9469
C -0.3761 0.6190 0.2473
H -0.8646 -0.3151 -0.0352
C -1.6409 -0.5203 4.0582
H 3.6859 1.7769 0.1116
H 1.6653 0.0567 0.1298
C -1.4135 -2.8809 2.7857
H 0.3833 -1.8574 -1.1623
S -0.0621 0.4651 2.0430
H -2.6694 0.9028 -1.4461
C 0.9951 0.6975 -0.4504
H 3.7788 0.1102 -1.4794
C -1.5885 -0.4021 2.5300
H -0.3083 2.4531 -2.5983
C -1.9799 1.7514 -1.4097
F 2.3666 -1.7323 -1.1964
H -2.4436 0.1876 2.1956
H -0.2411 -3.4391 4.5018
H -2.6627 -0.7835 4.3565
H 1.7696 1.6565 -3.1622
H 3.4305 3.0443 -1.0665
H -0.7875 2.7249 0.1129
H -2.5888 2.6513 -1.5202
C 2.1404 0.7305 -2.7141
C -1.6526 -1.7888 2.0001
H -1.4602 -4.9100 2.1182
H -1.3654 0.4216 4.5255
C -1.0307 1.6342 -2.5977
H -2.1171 1.7769 0.7166
H 2.3753 0.0622 -3.5437
C -1.0928 -2.8142 4.2400
C 1.6204 2.0929 -0.4080
C 1.1712 -1.3960 -1.7617
H -1.9551 -3.1302 4.8399
C 3.3924 1.0363 -1.8986
N -1.8669 -3.5111 0.7017
C 0.9914 0.1133 -1.8924
H 4.1671 1.4239 -2.5605
H -1.6208 1.7565 -3.5077
C -1.3232 1.7859 -0.0331
H 1.0958 2.7614 -1.0907
H -1.0428 -0.4878 -2.3591
N -1.9270 -2.2104 0.7326
H -0.0953 0.0506 -3.7165
C 3.1058 2.0453 -0.7724
C -0.3277 0.2788 -2.6756
H 1.4969 2.5165 0.5912
F 1.1604 -1.9937 -2.9872
O -0.7291 -1.4863 4.5603

Structure: FC(F)[C@]12CCCC[C@H]1[C@@H](S[C@@H]1COCc3[nH]nnc31)CCCC2

29
C10H16F2S
C 1.5509 -0.4929 0.2659
C 0.7762 1.8393 0.8513
C -0.9692 -0.5529 1.9550
C -1.6118 -0.4138 -1.8705
H -0.7379 0.1908 2.7123
H -2.5619 -1.2016 -0.0989
C 0.3832 1.0048 -1.3820
H -0.2263 1.9136 -1.4442
H 0.0201 2.6097 0.6910
H -1.6142 0.9251 0.5676
C 1.6716 -1.1281 1.6462
F 1.9723 2.3435 0.4375
C 0.4416 0.5578 0.0959
H -0.2390 0.3909 -3.3366
H 2.5024 -0.0235 0.0056
H 0.4146 -0.9156 -2.3723
C -0.9521 0.0480 0.5450
H 1.3882 1.2814 -1.7014
H -2.0412 -1.1636 -2.5359
F 0.8963 1.6667 2.1983
H -2.2653 0.4631 -1.9130
S 0.1506 -1.9574 2.1557
H -1.9650 -0.9451 2.1637
H 1.3796 -1.2886 -0.4594
H 2.4332 -1.9066 1.6244
C -1.5586 -0.9474 -0.4484
H 1.9580 -0.3998 2.4007
C -0.2161 -0.0247 -2.3285
H -0.9801 -1.8728 -0.4251

Structure: FC(F)[C@]12CCCC[C@H]1CSCC2

39
C13H22F2N2
C 2.0414 1.5867 -0.5786
H -2.3164 -0.4312 4.0580
H -1.1891 1.5291 2.9222
H 2.2064 -0.9648 0.1784
H -2.1654 1.2173 0.4395
F 2.8144 1.4817 -1.6987
H -3.2934 0.1741 1.9134
H -0.0996 -1.8374 -2.6580
H -0.4755 0.3535 -3.7839
C 0.7587 -1.2264 -2.9544
C 0.9066 0.5871 -0.5683
F 2.8842 1.3984 0.4767
H -3.2598 -1.5674 2.0943
C -0.6783 0.5735 3.0775
H -1.5506 -0.5529 -1.6137
H 0.6090 -0.7027 1.9266
N -1.9772 -0.7917 0.6592
C -2.6260 -0.6892 1.9607
H 1.0832 -1.6023 -3.9251
N -1.3624 0.3947 -1.3168
H -1.2728 -1.5185 0.6709
H 2.7538 -0.8418 -2.2542
C -1.6990 -0.5585 3.1650
H -0.1766 0.6507 4.0431
H 2.1491 -2.4318 -1.8244
H 1.3104 0.8521 2.2829
C 0.3816 0.3641 1.9889
C -0.0504 0.8585 -1.7553
C -0.0282 0.9023 0.6233
C -1.4437 0.4520 0.1429
C 0.3548 0.2381 -3.0851
H 0.5944 -1.5063 -0.2200
H -1.1569 -1.5006 3.2967
H 1.1981 0.7996 -3.4883
H -0.1083 1.9464 -1.8890
C 1.4109 -0.8640 -0.5604
H 1.6792 2.6148 -0.5315
H -0.0744 1.9955 0.7078
C 1.8675 -1.3824 -1.9223

Structure: FC(F)[C@]12CCCC[C@H]1N[C@H]1NCCCC[C@H]12